Tautomers (calculated, isolated molecules, 298.15 K, ±0.5 kcal/mol)

tautomer A,tautomer B,ΔH (A to B) (kcal/mol),ΔG (A to B) (kcal/mol)
CC(=O)OCNC(=O)NCS(C)(=O)=O,C=C(O)OCNC(O)=NCS(C)(=O)=O,39.9,42.0
CC(=O)OCNC(=O)NCS(C)(=O)=O,C=C(O)OCN=C(O)NCS(C)(=O)=O,43.9,44.6
CC(=O)OCNC(=O)NCS(C)(=O)=O,CC(=O)OCN=C(O)NCS(C)(=O)=O,17.2,17.8
CC(=O)OCNC(=O)NCS(C)(=O)=O,C=C(O)OCNC(=O)NCS(C)(=O)=O,22.6,25.1
CP(C)Oc1nnc[nH]1,CP(C)Oc1ncn[nH]1,-6.5,-6.5
CP(C)Oc1nnc[nH]1,CP(C)Oc1nc[nH]n1,-5.1,-5.0
CC(C)(C)c1nc(C(=O)O)c[nH]1,CC(C)(C)C1=NC(C(=O)O)C=N1,19.8,19.5
CC(C)(C)c1nc(C(=O)O)c[nH]1,CC(C)(C)c1ncc(C(=O)O)[nH]1,-0.7,-0.9
CC(C)(C)c1nc(C(=O)O)c[nH]1,CC(C)(C)C1=NC(=C(O)O)C=N1,24.2,24.2
Oc1ccc2c(Cl)c[nH]c2c1,O=C1C=Cc2c(Cl)c[nH]c2C1,11.6,11.1
Oc1ccc2c(Cl)c[nH]c2c1,OC1=CC2=NC=C(Cl)C2C=C1,36.0,36.0
Oc1ccc2c(Cl)c[nH]c2c1,O=C1C=CC2C(Cl)=CN=C2C1,30.7,30.4
Oc1ccc2c(Cl)c[nH]c2c1,OC1=CC=C2C(Cl)=CN=C2C1,29.8,29.5
CCOC(=O)COS(=O)(=O)O,CCOC(O)=COS(=O)(=O)O,30.6,30.0
C#CC(=S)CCN,C#CC(S)=CCN,0.3,-0.3
COc1cc(C(N)=O)ccc1NC(C)=O,C=C(O)N=C1C=CC(C(N)=O)C=C1OC,52.8,53.5
COc1cc(C(N)=O)ccc1NC(C)=O,C=C(O)Nc1ccc(C(N)=O)cc1OC,25.6,26.3
COc1cc(C(N)=O)ccc1NC(C)=O,C=C(O)N=C1C=CC(C(=N)O)C=C1OC,64.5,65.5
COc1cc(C(N)=O)ccc1NC(C)=O,COc1cc(C(=N)O)ccc1NC(C)=O,11.9,12.2